**Effects of one substituent (calculated, isolated molecules, 298.15 K, machine-learned potential, ±3 kJ/mol)**

**Deprotonation enthalpy**

| substituent | molecule | product | deprotonation enthalpy (kJ/mol) |
| --- | --- | --- | --- |
| cyano | N#CCOC(=O)CC#N | N#C[CH-]C(=O)OCC#N | 1372 |
| acetamido | CC(=O)NCC(=O)OCC#N | CC(=O)N[CH-]C(=O)OCC#N | 1454 |
| tert-butyl | CC(C)(C)CC(=O)OCC#N | CC(C)(C)[CH-]C(=O)OCC#N | 1494 |
| H | CC(=O)OCC#N | [CH2-]C(=O)OCC#N | 1503 |
| methyl | CCC(=O)OCC#N | C[CH-]C(=O)OCC#N | 1506 |

**Hydrolysis of the C(=O)-O bond with O**

| substituent | molecule | product | reaction enthalpy (kJ/mol) |
| --- | --- | --- | --- |
| fluoro | CC(CF)OC(=O)Cc1cccs1 | CC(O)CF + O=C(O)Cc1cccs1 | 12 |
| ethynyl | C#CCC(C)OC(=O)Cc1cccs1 | C#CCC(C)O + O=C(O)Cc1cccs1 | 15 |
| 2-hydroxyethyl | CC(CCCO)OC(=O)Cc1cccs1 | CC(O)CCCO + O=C(O)Cc1cccs1 | 20 |
| H | CC(C)OC(=O)Cc1cccs1 | CC(C)O + O=C(O)Cc1cccs1 | 22 |
| silyl | CC(C[SiH3])OC(=O)Cc1cccs1 | CC(O)C[SiH3] + O=C(O)Cc1cccs1 | 24 |